# Bonds broken and formed (calculated, isolated molecules, 298.15 K, bond dissociation enthalpies in kJ/mol, from a machine-learned potential, ±2 kJ/mol)

COC(=O)c1cc(C(C)(C)C)[nH]n1 + hydrogen peroxide (OO) -> COC(=O)O + CC(C)(C)c1cc(O)n[nH]1: ΔH -285.4 kJ/mol
  broken: C-C in COC(=O)c1cc(C(C)(C)C)[nH]n1 464.0, O-O in hydrogen peroxide (OO) 209.5
  formed: C-O in COC(=O)O 468.3, C-O in CC(C)(C)c1cc(O)n[nH]1 490.6

COC(=O)c1cc(C(C)C)[nH]n1 + water (O) -> COC(=O)O + CC(C)c1ccn[nH]1: ΔH 3.2 kJ/mol
  broken: C-C in COC(=O)c1cc(C(C)C)[nH]n1 463.9, O-H in water (O) 496.4
  formed: C-O in COC(=O)O 468.3, C-H in CC(C)c1ccn[nH]1 488.8

COC(=O)c1cc(C(F)(F)F)n[nH]1 + hydrogen chloride (Cl) -> O=C(OCCl)c1cc(C(F)(F)F)n[nH]1 + hydrogen ([H][H]): ΔH 71.2 kJ/mol
  broken: C-H in COC(=O)c1cc(C(F)(F)F)n[nH]1 417.9, Cl-H in hydrogen chloride (Cl) 431.1
  formed: C-Cl in O=C(OCCl)c1cc(C(F)(F)F)n[nH]1 342.4, H-H in hydrogen ([H][H]) 435.4